Bond dissociation enthalpies (computed, isolated molecules, 298.15 K, machine-learned potential, ±2 kJ/mol)

**CN(C)CC(=O)C=CCCc1ccccc1**

bond	radicals formed	bond dissociation enthalpy (kJ/mol)
C-H	CN(C)CC(=O)C=CCCc1cc[c]cc1 + [H]	472.4
C-H	CN(C)CC(=O)C=CCCc1c[c]ccc1 + [H]	470.7
C-H	CN(C)CC(=O)C=CCCc1[c]cccc1 + [H]	470.3
C-H	CN(C)CC(=O)[C]=CCCc1ccccc1 + [H]	458.8
C-H	CN(C)CC(=O)C=[C]CCc1ccccc1 + [H]	453.5
C-C	[CH2]CC=CC(=O)CN(C)C + [c]1ccccc1	437.6
C-C	[CH]=CC(=O)CN(C)C + [CH2]Cc1ccccc1	433.1
C-C	CN(C)C[C]=O + [CH]=CCCc1ccccc1	404.9
C-H	[CH2]N(C)CC(=O)C=CCCc1ccccc1 + [H]	394.5
C-H	CN(C)CC(=O)C=CC[CH]c1ccccc1 + [H]	376.2
C-H	CN(C)CC(=O)C=C[CH]Cc1ccccc1 + [H]	358.4
C-N	[CH3] + C[N]CC(=O)C=CCCc1ccccc1	334.3
C-H	CN(C)[CH]C(=O)C=CCCc1ccccc1 + [H]	334.0
C-C	[CH2]N(C)C + O=[C]C=CCCc1ccccc1	316.0
C-N	C[N]C + [CH2]C(=O)C=CCCc1ccccc1	313.6
C-C	[CH2]C=CC(=O)CN(C)C + [CH2]c1ccccc1	255.7

**Cc1[nH]nnc1C#CC(C=O)[Si](C)(CO)c1cnc(NN)o1**

bond	radicals formed	bond dissociation enthalpy (kJ/mol)
C-C	Cc1[c]nn[nH]1 + [C]#CC(C=O)[Si](C)(CO)c1cnc(NN)o1	625.2
C-C	[C]#Cc1nn[nH]c1C + C[Si]([CH]C=O)(CO)c1cnc(NN)o1	498.6
C-Si	Cc1[nH]nnc1C#CC(C=O)[Si](C)CO + NNc1nc[c]o1	496.5
C-H	Cc1[nH]nnc1C#CC(C=O)[Si](C)(CO)c1[c]nc(NN)o1 + [H]	494.9
C-C	[CH3] + C[Si](CO)(c1cnc(NN)o1)C(C#Cc1[c][nH]nn1)C=O	484.7
C-H	[CH2][Si](CO)(c1cnc(NN)o1)C(C#Cc1nn[nH]c1C)C=O + [H]	425.3
N-H	CC1=C(C#CC(C=O)[Si](C)(CO)c2cnc(NN)o2)N=N[N]1 + [H]	416.7
C-N	Cc1[nH]nnc1C#CC(C=O)[Si](C)(CO)c1cn[c]o1 + [NH]N	415.3
O-H	Cc1[nH]nnc1C#CC(C=O)[Si](C)(C[O])c1cnc(NN)o1 + [H]	406.3
C-Si	Cc1[nH]nnc1C#CC(C=O)[Si](CO)c1cnc(NN)o1 + [CH3]	389.9
C-H	Cc1[nH]nnc1C#CC(C=O)[Si](C)([CH]O)c1cnc(NN)o1 + [H]	378.1
C-H	Cc1[nH]nnc1C#CC([C]=O)[Si](C)(CO)c1cnc(NN)o1 + [H]	376.5
C-H	[CH2]c1[nH]nnc1C#CC(C=O)[Si](C)(CO)c1cnc(NN)o1 + [H]	376.2
C-O	[CH2][Si](C)(c1cnc(NN)o1)C(C#Cc1nn[nH]c1C)C=O + [OH]	365.3
C-Si	Cc1[nH]nnc1C#CC(C=O)[Si](C)c1cnc(NN)o1 + [CH2]O	354.4
N-H	Cc1[nH]nnc1C#CC(C=O)[Si](C)(CO)c1cnc(N[NH])o1 + [H]	347.1
C-H	Cc1[nH]nnc1C#C[C](C=O)[Si](C)(CO)c1cnc(NN)o1 + [H]	333.3
C-Si	Cc1[nH]nnc1C#C[CH]C=O + C[Si](CO)c1cnc(NN)o1	326.2
N-H	Cc1[nH]nnc1C#CC(C=O)[Si](C)(CO)c1cnc([N]N)o1 + [H]	326.1
C-C	Cc1[nH]nnc1C#C[CH][Si](C)(CO)c1cnc(NN)o1 + [CH]=O	295.5
N-N	Cc1[nH]nnc1C#CC(C=O)[Si](C)(CO)c1cnc([NH])o1 + [NH2]	234.8

**O=[N+]([O-])C[N+](=O)[O-]**

bond	radicals formed	bond dissociation enthalpy (kJ/mol)
C-H	O=[N+]([O-])[CH][N+](=O)[O-] + [H]	419.8
C-N	O=[N+][O-] + [CH2][N+](=O)[O-]	197.8

**C=CC=C(C)C(=O)C#N**

bond	radicals formed	bond dissociation enthalpy (kJ/mol)
C-C	[CH]=C + [CH]=C(C)C(=O)C#N	493.7
C-H	[CH]=CC=C(C)C(=O)C#N + [H]	470.1
C-C	C=CC=C(C)[C]=O + [C]#N	449.3
C-C	C=CC=[C]C(=O)C#N + [CH3]	443.1
C-H	C=C[C]=C(C)C(=O)C#N + [H]	430.1
C-C	C=CC=[C]C + N#C[C]=O	422.2
C-H	C=[C]C=C(C)C(=O)C#N + [H]	401.1
C-H	[CH2]C(=CC=C)C(=O)C#N + [H]	366.6